Calculated vibrations (isolated molecules, harmonic):

CO[C@@H]1CNCN(C(C)=O)[C@@H]1[C@H](C)CCBr, C11H21BrN2O2

Frequencies (harmonic, cm-1): 7, 26, 36, 79, 86, 93, 112, 147, 149, 171, 196, 225, 236, 257, 286, 302, 326, 342, 371, 399, 429, 434, 462, 492, 560, 567, 578, 602, 613, 641, 772, 798, 846, 880, 897, 926, 949, 972, 984, 996, 1032, 1038, 1055, 1062, 1077, 1093, 1139, 1147, 1160, 1178, 1182, 1186, 1204, 1216, 1230, 1238, 1256, 1287, 1321, 1332, 1336, 1346, 1359, 1375, 1392, 1398, 1406, 1414, 1417, 1428, 1466, 1475, 1482, 1483, 1489, 1496, 1499, 1500, 1507, 1508, 1515, 1520, 1524, 1711, 2955, 3009, 3020, 3033, 3045, 3051, 3055, 3063, 3071, 3092, 3097, 3102, 3109, 3115, 3122, 3140, 3157, 3170, 3170, 3174, 3506
Zero-point energy: 203.0 kcal/mol
Entropy at 298.15 K (vibrations below 60 cm^-1 counted as 60): 568.9 J/(mol K)
Rotational constants (GHz): 0.493, 0.268, 0.231

CO[C@@H]1CNCN(C(C)=O)[C@H]1[C@@H](C)CCBr, C11H21BrN2O2

Frequencies (harmonic, cm-1): 17, 32, 45, 84, 89, 93, 115, 133, 162, 194, 199, 219, 233, 262, 282, 291, 329, 344, 366, 417, 422, 436, 490, 506, 557, 569, 587, 609, 623, 737, 764, 799, 865, 873, 899, 911, 931, 951, 981, 1013, 1021, 1028, 1047, 1056, 1087, 1094, 1122, 1136, 1156, 1164, 1185, 1194, 1205, 1216, 1228, 1239, 1261, 1287, 1314, 1330, 1349, 1358, 1370, 1375, 1383, 1399, 1401, 1412, 1418, 1421, 1466, 1473, 1482, 1482, 1486, 1488, 1499, 1503, 1505, 1513, 1516, 1520, 1531, 1708, 3002, 3019, 3021, 3032, 3046, 3051, 3052, 3062, 3080, 3094, 3102, 3105, 3108, 3113, 3119, 3123, 3136, 3168, 3168, 3173, 3511
Zero-point energy: 203.2 kcal/mol
Entropy at 298.15 K (vibrations below 60 cm^-1 counted as 60): 565.9 J/(mol K)
Rotational constants (GHz): 0.605, 0.242, 0.228